Calculated acidities (isolated molecules, 298.15 K, from a machine-learned potential, ±0.02 eV)

O=C1OCC([N+](=O)[O-])C1Cl:

| ion formed | atom | deprotonation enthalpy (eV) |
| --- | --- | --- |
| O=C1OCC([N+](=O)[O-])[C-]1Cl | C | 14.625 |

C#CCNC(=O)OCF:

| ion formed | atom | deprotonation enthalpy (eV) |
| --- | --- | --- |
| C#CC[N-]C(=O)OCF | N | 15.086 |
| [C-]#CCNC(=O)OCF | C | 15.916 |

N#Cc1cccc2cc(CC(Cc3ccccc3)C(=O)O)ccc12:

| ion formed | atom | deprotonation enthalpy (eV) |
| --- | --- | --- |
| N#Cc1cccc2cc(CC(Cc3ccccc3)C(=O)[O-])ccc12 | O | 14.466 |
| N#Cc1cccc2cc(C[C-](Cc3ccccc3)C(=O)O)ccc12 | C | 15.287 |